Tautomeric equilibria, computed (isolated molecules, 298.15 K, ±0.03 eV)

tautomer A: tautomer B, ΔH (A to B) (eV), ΔG (A to B) (eV), B at equilibrium (%)
COc1cccc(S(=O)(=O)NCC(N)=O)c1: COc1cccc(S(=O)(=O)NCC(=N)O)c1, 0.612, 0.608, <1
COc1cccc(S(=O)(=O)NCC(N)=O)c1: COc1cccc(S(=O)(=O)NC=C(N)O)c1, 1.025, 1.017, <1
COc1cccc(S(=O)(=O)NCC=O)c1: COc1cccc(S(=O)(=O)NC=CO)c1, 0.265, 0.253, <1
COc1cccc(S(=O)(=O)NCNC(C)=O)c1: C=C(O)NCNS(=O)(=O)c1cccc(OC)c1, 1.243, 1.250, <1
COc1cccc(S(=O)(=O)NCNC(C)=O)c1: COc1cccc(S(=O)(=O)NCN=C(C)O)c1, 0.737, 0.724, <1
COc1cccc(S(=O)(=O)NCOC(C)=O)c1: C=C(O)OCNS(=O)(=O)c1cccc(OC)c1, 1.139, 1.187, <1
CS(=O)(=O)CNS(=O)(=O)c1cccc(O)c1: CS(=O)(=O)CNS(=O)(=O)C1=CC=CC(=O)C1, 0.757, 0.723, <1
CS(=O)(=O)CNS(=O)(=O)c1cccc(S)c1: CS(=O)(=O)CNS(=O)(=O)C1=CC=CC(=S)C1, 1.033, 1.034, <1
CS(=O)(=O)c1cccc(S(=O)(=O)NCC(=O)O)c1: CS(=O)(=O)c1cccc(S(=O)(=O)NC=C(O)O)c1, 0.887, 0.862, <1
CS(=O)(=O)c1cccc(S(=O)(=O)NC[N+](=O)[O-])c1: CS(=O)(=O)c1cccc(S(=O)(=O)NC=[N+]([O-])O)c1, 0.524, 0.510, <1
CSCNS(=O)(=O)c1cccc(NC(C)=O)c1: C=C(O)Nc1cccc(S(=O)(=O)NCSC)c1, 1.048, 1.077, <1
CSCNS(=O)(=O)c1cccc(NC(C)=O)c1: CSCNS(=O)(=O)c1cccc(N=C(C)O)c1, 0.406, 0.430, <1
CSCNS(=O)(=O)c1cccc(O)c1: CSCNS(=O)(=O)C1=CC=CC(=O)C1, 0.780, 0.744, <1
CSCNS(=O)(=O)c1cccc(OC(C)=O)c1: C=C(O)Oc1cccc(S(=O)(=O)NCSC)c1, 1.120, 1.137, <1
CSCNS(=O)(=O)c1cccc(S)c1: CSCNS(=O)(=O)C1=CC=CC(=S)C1, 1.043, 1.053, <1